## Acidities of CS(=O)C=CBr (computed, gas phase, 298.15 K, machine-learned potential, ±0.4 kcal/mol)

ion formed: atom; deprotonation enthalpy (kcal/mol)
- [CH2-]S(=O)C=CBr: C; 365.4